Conformers (calculated, gas phase, atoms numbered as in the SMILES, hydrogens last, ±0.1 kcal/mol):

F[C@H]1CCCC[C@H](CC(F)(F)F)C1:

conformer: shape | ΔE (kcal/mol)
1: C6-C7-C8-C9 60°; C7-C8-C9-F10 -72° | 0.00
2: C6-C7-C8-C9 61°; C7-C8-C9-F10 -75° | 0.87
3: C6-C7-C8-C9 -62°; C7-C8-C9-F10 -168° | 0.93
4: C6-C7-C8-C9 70°; C7-C8-C9-F10 55° | 0.94
5: C6-C7-C8-C9 58°; C7-C8-C9-F10 168° | 1.75

F[C@H]1CCCC[C@@H](CC(F)(F)F)C1:

1: C6-C7-C8-C9 -157°; C7-C8-C9-F10 178° | 0.00
2: C6-C7-C8-C9 -60°; C7-C8-C9-F10 -49° | 0.17
3: C6-C7-C8-C9 -60°; C7-C8-C9-F10 74° | 0.63
4: C6-C7-C8-C9 -63°; C7-C8-C9-F10 -170° | 0.75
5: C6-C7-C8-C9 68°; C7-C8-C9-F10 -62° | 1.86

C1CC[C@H]2CC[C@H]3SCC[C@H]3C[C@H]2CC1:

conformer: shape; ΔE (kcal/mol)
1: differs in other angles; 0.00
2: differs in other angles; 1.50
3: differs in other angles; 3.46
4: differs in other angles; 3.50
5: differs in other angles; 3.61

C1CC[C@H]2CC[C@H]3SCC[C@@H]3C[C@@H]2CC1:

1: differs in other angles; 0.00
2: differs in other angles; 0.56
3: differs in other angles; 0.76
4: differs in other angles; 1.89
5: differs in other angles; 2.34

O=C(O)CCSSCOC(F)(F)F:

conformer: shape | ΔE (kcal/mol)
1: O1-C2-O3-H14 -1°; O1-C2-C4-C5 -21°; C2-C4-C5-S6 -69°; C4-C5-S6-S7 -68°; C5-S6-S7-C8 -86° | 0.00
2: O1-C2-O3-H14 -1°; O1-C2-C4-C5 30°; C2-C4-C5-S6 72°; C4-C5-S6-S7 -130°; C5-S6-S7-C8 91° | 0.95
3: O1-C2-O3-H14 1°; O1-C2-C4-C5 -45°; C2-C4-C5-S6 -61°; C4-C5-S6-S7 -65°; C5-S6-S7-C8 99° | 1.02
4: O1-C2-O3-H14 0°; O1-C2-C4-C5 -79°; C2-C4-C5-S6 180°; C4-C5-S6-S7 -66°; C5-S6-S7-C8 -87° | 1.84
5: O1-C2-O3-H14 -1°; O1-C2-C4-C5 -25°; C2-C4-C5-S6 -76°; C4-C5-S6-S7 168°; C5-S6-S7-C8 86° | 1.87

COc1cc2ccc(N)cc2o1:

1: C1-O2-C3-C4 1°; C7-C8-N9-H19 29° | 0.00
2: C1-O2-C3-C4 -178°; C7-C8-N9-H19 -28° | 1.79